Bond lengths and angles of O=C(N[C@@H]1CC[C@@H]2CCCC[C@@H]2C1)N[C@H]1Cc2ccccc2O1, computed (isolated molecules, atoms numbered as in the SMILES, hydrogens last)

{"bond": "O1=C2", "length_angstrom": 1.220}
{"bond": "C2-N3", "length_angstrom": 1.369}
{"bond": "N3-C4", "length_angstrom": 1.457}
{"bond": "C4-C5", "length_angstrom": 1.539}
{"bond": "C5-C6", "length_angstrom": 1.522}
{"bond": "C6-C7", "length_angstrom": 1.543}
{"bond": "C7-C8", "length_angstrom": 1.531}
{"bond": "C8-C9", "length_angstrom": 1.522}
{"bond": "C9-C10", "length_angstrom": 1.523}
{"bond": "C10-C11", "length_angstrom": 1.523}
{"bond": "C11-C12", "length_angstrom": 1.529}
{"bond": "C12-C13", "length_angstrom": 1.526}
{"bond": "C2-N14", "length_angstrom": 1.382}
{"bond": "N14-C15", "length_angstrom": 1.455}
{"bond": "C15-C16", "length_angstrom": 1.534}
{"bond": "C16-C17", "length_angstrom": 1.502}
{"bond": "C17:C18", "length_angstrom": 1.384}
{"bond": "C18:C19", "length_angstrom": 1.396}
{"bond": "C19:C20", "length_angstrom": 1.392}
{"bond": "C20:C21", "length_angstrom": 1.396}
{"bond": "C21:C22", "length_angstrom": 1.381}
{"bond": "C22-O23", "length_angstrom": 1.372}
{"bond": "C13-C4", "length_angstrom": 1.535}
{"bond": "O23-C15", "length_angstrom": 1.431}
{"bond": "C12-C7", "length_angstrom": 1.542}
{"bond": "C22:C17", "length_angstrom": 1.387}

{"angle": "O1-C2-N3", "value_degrees": 123.5}
{"angle": "O1-C2-N14", "value_degrees": 121.9}
{"angle": "N3-C2-N14", "value_degrees": 114.6}
{"angle": "C2-N3-C4", "value_degrees": 119.8}
{"angle": "N3-C4-C5", "value_degrees": 112.6}
{"angle": "N3-C4-C13", "value_degrees": 108.6}
{"angle": "C5-C4-C13", "value_degrees": 111.4}
{"angle": "C4-C5-C6", "value_degrees": 110.9}
{"angle": "C5-C6-C7", "value_degrees": 112.1}
{"angle": "C6-C7-C8", "value_degrees": 109.7}
{"angle": "C6-C7-C12", "value_degrees": 110.6}
{"angle": "C8-C7-C12", "value_degrees": 112.4}
{"angle": "C7-C8-C9", "value_degrees": 113.3}
{"angle": "C8-C9-C10", "value_degrees": 109.8}